Conformers of CCO[C@H]1CC[C@@H](C)[C@H](C=O)S1, computed (gas phase, atoms numbered as in the SMILES, hydrogens last, from a machine-learned potential, ±0.1 kcal/mol):

{"conformer": "1", "shape": "C1-C2-O3-C4 -178°; C2-O3-C4-C5 165°; C7-C9-C10-O11 -6°; O3 on C4 equatorial; C8 on C7 axial; C10 on C9 axial", "energy_above_the_lowest_kcal_per_mol": 0.00}
{"conformer": "2", "shape": "C1-C2-O3-C4 -179°; C2-O3-C4-C5 166°; C7-C9-C10-O11 -5°", "energy_above_the_lowest_kcal_per_mol": 2.14}
{"conformer": "3", "shape": "C1-C2-O3-C4 -176°; C2-O3-C4-C5 99°; C7-C9-C10-O11 -9°; O3 on C4 equatorial; C8 on C7 axial; C10 on C9 axial", "energy_above_the_lowest_kcal_per_mol": 2.28}
{"conformer": "4", "shape": "C1-C2-O3-C4 178°; C2-O3-C4-C5 162°; C7-C9-C10-O11 -17°", "energy_above_the_lowest_kcal_per_mol": 2.90}
{"conformer": "5", "shape": "C1-C2-O3-C4 105°; C2-O3-C4-C5 -56°; C7-C9-C10-O11 -6°; O3 on C4 equatorial; C8 on C7 axial; C10 on C9 axial", "energy_above_the_lowest_kcal_per_mol": 3.41}